## Bond strengths (computed, gas phase, 298.15 K, ±2 kJ/mol)

### O=C(O)CC(O)c1ccncc1

bond	radicals formed	bond dissociation enthalpy (kJ/mol)
C-O	O=[C]CC(O)c1ccncc1 + [OH]	463
C-C	O=[C]O + [CH2]C(O)c1ccncc1	402
C-C	[CH2]C(=O)O + O[CH]c1ccncc1	305
C-O	O=C(O)C[CH]c1ccncc1 + [OH]	360
C-C	O=C(O)C[CH]O + [c]1ccncc1	413
O-H	[O]C(=O)CC(O)c1ccncc1 + [H]	468
C-H	O=C(O)[CH]C(O)c1ccncc1 + [H]	406
C-H	O=C(O)C[C](O)c1ccncc1 + [H]	348
O-H	[O]C(CC(=O)O)c1ccncc1 + [H]	459
C-H	O=C(O)CC(O)c1[c]cncc1 + [H]	471
C-H	O=C(O)CC(O)c1c[c]ncc1 + [H]	449

### O=C(O)CCC(O)CO

bond	radicals formed	bond dissociation enthalpy (kJ/mol)
C-O	O=[C]CCC(O)CO + [OH]	464
C-C	O=[C]O + [CH2]CC(O)CO	396
C-C	[CH2]C(=O)O + [CH2]C(O)CO	370
C-C	[CH2]CC(=O)O + O[CH]CO	369
C-O	O=C(O)CC[CH]CO + [OH]	411
C-C	O=C(O)CC[CH]O + [CH2]O	352
C-O	[CH2]C(O)CCC(=O)O + [OH]	407
O-H	[O]C(=O)CCC(O)CO + [H]	464
C-H	O=C(O)[CH]CC(O)CO + [H]	395
C-H	O=C(O)C[CH]C(O)CO + [H]	419
C-H	O=C(O)CC[C](O)CO + [H]	396
O-H	[O]C(CO)CCC(=O)O + [H]	448
C-H	O=C(O)CCC(O)[CH]O + [H]	400
O-H	[O]CC(O)CCC(=O)O + [H]	446

### O=CCC(O)C(F)(F)F

bond	radicals formed	bond dissociation enthalpy (kJ/mol)
C-C	[CH]=O + [CH2]C(O)C(F)(F)F	356
C-C	[CH2]C=O + O[CH]C(F)(F)F	341
C-O	O=CC[CH]C(F)(F)F + [OH]	402
C-C	O=CC[CH]O + F[C](F)F	394
C-F	O=CCC(O)[C](F)F + [F]	534
C-H	O=[C]CC(O)C(F)(F)F + [H]	381
C-H	O=C[CH]C(O)C(F)(F)F + [H]	393
C-H	O=CC[C](O)C(F)(F)F + [H]	397
O-H	[O]C(CC=O)C(F)(F)F + [H]	459

### O=CCC(O)C(F)F

bond	radicals formed	bond dissociation enthalpy (kJ/mol)
C-C	[CH]=O + [CH2]C(O)C(F)F	356
C-C	[CH2]C=O + O[CH]C(F)F	345
C-O	O=CC[CH]C(F)F + [OH]	406
C-C	O=CC[CH]O + F[CH]F	380
C-F	O=CCC(O)[CH]F + [F]	509
C-H	O=[C]CC(O)C(F)F + [H]	380
C-H	O=C[CH]C(O)C(F)F + [H]	392
C-H	O=CC[C](O)C(F)F + [H]	393
O-H	[O]C(CC=O)C(F)F + [H]	460
C-H	O=CCC(O)[C](F)F + [H]	432

### O=CCC(O)C1CC1

bond	radicals formed	bond dissociation enthalpy (kJ/mol)
C-C	[CH]=O + [CH2]C(O)C1CC1	359
C-C	[CH2]C=O + O[CH]C1CC1	336
C-O	O=CC[CH]C1CC1 + [OH]	398
C-C	O=CC[CH]O + [CH]1CC1	401
C-H	O=[C]CC(O)C1CC1 + [H]	376
C-H	O=C[CH]C(O)C1CC1 + [H]	389
C-H	O=CC[C](O)C1CC1 + [H]	399
O-H	[O]C(CC=O)C1CC1 + [H]	450
C-H	O=CCC(O)[C]1CC1 + [H]	450
C-H	O=CCC(O)C1[CH]C1 + [H]	460

### O=CCC(O)C1CCC1

bond	radicals formed	bond dissociation enthalpy (kJ/mol)
C-C	[CH]=O + [CH2]C(O)C1CCC1	361
C-C	[CH2]C=O + O[CH]C1CCC1	339
C-O	O=CC[CH]C1CCC1 + [OH]	405
C-C	O=CC[CH]O + [CH]1CCC1	368
C-H	O=[C]CC(O)C1CCC1 + [H]	376
C-H	O=C[CH]C(O)C1CCC1 + [H]	389
C-H	O=CC[C](O)C1CCC1 + [H]	390
O-H	[O]C(CC=O)C1CCC1 + [H]	455
C-H	O=CCC(O)[C]1CCC1 + [H]	418
C-H	O=CCC(O)C1[CH]CC1 + [H]	421
C-H	O=CCC(O)C1C[CH]C1 + [H]	418